Calculated reaction energies (isolated molecules, 298.15 K, ±3 kJ/mol)

| reaction | ΔH (kJ/mol) | ΔG (kJ/mol) |
| --- | --- | --- |
| C=CC(OC(=O)CC(C)=O)P(C)C + hydrogen chloride (Cl) → CC(=O)CC(=O)OC(C(C)Cl)P(C)C | -70 | -24 |
| C=CC(OC(=O)CC(C)=O)P(C)C + chlorine (ClCl) → C=CC(OC(=O)CC(=O)CCl)P(C)C + hydrogen chloride (Cl) | -105 | -100 |
| C=CC(OC(=O)CC(C)=O)P(C)C + water (O) → C=CC(O)P(C)C + CC(=O)CC(=O)O | 17 | 9 |
| C=CC(OC(=O)CC(C)=O)P(C)C + chlorine (ClCl) → C=CC(OC(=O)CC(C)=O)P(C)CCl + hydrogen chloride (Cl) | -103 | -100 |
| C=CC(OC(=O)CC(C)C)C(C)C + hydrogen ([H][H]) → CCC(OC(=O)CC(C)C)C(C)C | -129 | -92 |
| C=CC(OC(=O)CC(C)C)C(C)C + hydrogen bromide (Br) → CC(C)CC(=O)OC(C(C)C)C(C)Br | -82 | -33 |
| C=CC(OC(=O)CC(C)C)C(C)C + hydrogen chloride (Cl) → CC(C)CC(=O)OC(CCCl)C(C)C | -63 | -18 |
| C=CC(OC(=O)CC(C)C)C(C)C + hydrogen chloride (Cl) → CC(C)CC(=O)OC(C(C)C)C(C)Cl | -70 | -23 |
| C=CC(OC(=O)CC(F)(F)F)C(C)=O + 1,3-butadiene (C=CC=C) → CC(=O)C(OC(=O)CC(F)(F)F)C1CC=CCC1 | -171 | -106 |
| C=CC(OC(=O)CC(F)(F)F)C(C)=O + methylamine (CN) → C=CC(OC(=O)CC(F)(F)F)C(C)=NC + water (O) | -5 | -2 |
| C=CC(OC(=O)CC(F)(F)F)C(C)=O + hydrogen chloride (Cl) → CC(=O)C(CCCl)OC(=O)CC(F)(F)F | -63 | -18 |
| C=CC(OC(=O)CC(F)(F)F)C(C)=O + water (O) → CC(=O)C(CCO)OC(=O)CC(F)(F)F | -45 | 2 |
| C=CC(OC(=O)CC(F)F)OC(F)(F)F + water (O) → O=C(CC(F)F)OC(CCO)OC(F)(F)F | -47 | 0 |
| C=CC(OC(=O)CC(F)F)OC(F)(F)F + hydrogen bromide (Br) → O=C(CC(F)F)OC(CCBr)OC(F)(F)F | -78 | -30 |
| C=CC(OC(=O)CC(F)F)OC(F)(F)F + chlorine (ClCl) → C=CC(OC(=O)C(Cl)C(F)F)OC(F)(F)F + hydrogen chloride (Cl) | -92 | -89 |
| C=CC(OC(=O)CC(F)F)OC(F)(F)F + hydrogen bromide (Br) → CC(Br)C(OC(=O)CC(F)F)OC(F)(F)F | -81 | -33 |
| C=CC(OC(=O)CC(N)=O)Oc1ccccc1 + chlorine (ClCl) → C=CC(OC(=O)CC(N)=O)Oc1ccccc1Cl + hydrogen chloride (Cl) | -111 | -107 |
| C=CC(OC(=O)CC(N)=O)Oc1ccccc1 + methane (C) → propene (C=CC) + NC(=O)CC(=O)OCOc1ccccc1 | 25 | 18 |
| C=CC(OC(=O)CC(N)=O)Oc1ccccc1 + water (O) → C=CC(OC(=O)CC(=O)O)Oc1ccccc1 + ammonia (N) | 14 | 16 |
| C=CC(OC(=O)CC(N)=O)Oc1ccccc1 + hydrogen chloride (Cl) → CC(Cl)C(OC(=O)CC(N)=O)Oc1ccccc1 | -75 | -27 |
| C=CC(OC(=O)CC)C(F)(F)F + hydrogen bromide (Br) → CCC(=O)OC(C(C)Br)C(F)(F)F | -73 | -25 |
| C=CC(OC(=O)CC)C(F)(F)F + chlorine (ClCl) → C=CC(OC(=O)C(C)Cl)C(F)(F)F + hydrogen chloride (Cl) | -109 | -103 |
| C=CC(OC(=O)CC)C(F)(F)F + hydrogen bromide (Br) → CCC(=O)OC(CCBr)C(F)(F)F | -77 | -29 |
| C=CC(OC(=O)CC)C(F)(F)F + hydrogen chloride (Cl) → CCC(=O)OC(C(C)Cl)C(F)(F)F | -66 | -19 |
| C=CC(OC(=O)CC)c1ccc(Cl)cc1 + nitric acid (O[N+](=O)[O-]) → C=CC(OC(=O)CC)c1ccc(Cl)c([N+](=O)[O-])c1 + water (O) | -98 | -91 |
| C=CC(OC(=O)CC)c1ccc(Cl)cc1 + chlorine (ClCl) → C=CC(OC(=O)CC)c1ccc(Cl)c(Cl)c1 + hydrogen chloride (Cl) | -114 | -110 |
| C=CC(OC(=O)CC)c1ccc(Cl)cc1 + hydrogen bromide (Br) → CCC(=O)OC(CCBr)c1ccc(Cl)cc1 | -78 | -31 |
| C=CC(OC(=O)CC)c1ccc(Cl)cc1 + water (O) → CCC(=O)OC(CCO)c1ccc(Cl)cc1 | -52 | -2 |
| C=CC(OC(=O)CC1CC1)C(F)F + hydrogen ([H][H]) → CCC(OC(=O)CC1CC1)C(F)F | -137 | -100 |
| C=CC(OC(=O)CC1CC1)C(F)F + hydrogen chloride (Cl) → O=C(CC1CC1)OC(CCCl)C(F)F | -71 | -25 |
| C=CC(OC(=O)CC1CC1)C(F)F + bromine (BrBr) → O=C(CC1CC1)OC(C(F)F)C(Br)CBr | -110 | -58 |
| C=CC(OC(=O)CC1CC1)C(F)F + methane (C) → C=CC(OC=O)C(F)F + ethylcyclopropane (CCC1CC1) | 42 | 32 |